Calculated geometry and vibrations (isolated molecules, Å, at the energy minimum)

C#C[C@@](N)(c1ncnc(S(=O)(=O)c2cnno2)n1)S(N)(=O)=O, C8H7N7O5S2:

Harmonic vibrations (cm^-1): 14, 33, 48, 56, 67, 71, 85, 118, 129, 156, 172, 202, 227, 231, 258, 268, 281, 302, 323, 331, 344, 354, 382, 398, 407, 450, 464, 482, 515, 561, 576, 598, 611, 628, 662, 676, 678, 680, 685, 692, 730, 784, 834, 853, 858, 886, 916, 971, 1003, 1011, 1014, 1021, 1092, 1103, 1160, 1172, 1196, 1212, 1227, 1263, 1271, 1349, 1350, 1401, 1416, 1418, 1427, 1454, 1570, 1575, 1605, 1608, 1648, 2182, 3211, 3310, 3456, 3509, 3511, 3607, 3628
Zero-point energy: 114.4 kcal/mol
Entropy at 298.15 K (vibrations below 60 cm^-1 counted as 60): 621.3 J/(mol K)
Rotational constants (GHz): 0.548, 0.148, 0.146

29
C#C[C@@](N)(c1ncnc(S(=O)(=O)c2cnno2)n1)S(N)(=O)=O
C -1.3221 0.2160 -2.0306
N -1.9036 0.4652 -0.8536
H 1.9896 -0.7969 -3.1389
C -4.2768 1.7149 1.6659
C 0.4968 -0.6884 -1.0798
H -4.9606 0.9348 1.9384
N -4.6720 2.9979 1.3595
O 4.3306 -0.3355 -0.8233
C -1.1583 0.0970 0.1733
O 2.4663 1.3065 -1.0747
O -2.4968 2.9069 1.1804
S -1.7864 0.4085 1.8295
S 3.0075 0.1038 -0.5280
C 1.8925 -1.2630 -1.1737
N -3.6857 3.7121 1.0705
C -2.9306 1.7057 1.5417
N 2.2379 -1.5654 -2.5293
H 1.9387 0.4112 1.4023
H 3.2298 -1.7533 -2.5971
H 3.2632 -0.6245 1.5448
N 2.8744 0.1868 1.0847
O -0.6987 0.9049 2.6005
O -2.5573 -0.7185 2.2352
H -1.8683 0.5004 -2.9190
N -0.1265 -0.3416 -2.2005
N 0.0212 -0.4903 0.1524
C 2.0635 -2.4209 -0.3027
H 2.3890 -4.2091 1.0502
C 2.2428 -3.3650 0.4218

C#C[C@@H](N)C(C)(C)c1cc(C(C)=O)ccc1CCO, C16H21NO2:

Harmonic vibrations (cm^-1): 39, 43, 54, 63, 86, 103, 126, 141, 147, 150, 176, 178, 192, 212, 235, 251, 261, 284, 311, 328, 341, 347, 366, 384, 405, 440, 451, 480, 497, 542, 561, 583, 599, 638, 644, 645, 652, 689, 717, 761, 802, 852, 866, 887, 891, 913, 944, 958, 969, 987, 997, 1017, 1037, 1039, 1046, 1096, 1098, 1103, 1118, 1145, 1164, 1188, 1206, 1218, 1236, 1268, 1274, 1300, 1310, 1320, 1335, 1337, 1376, 1393, 1398, 1410, 1421, 1432, 1450, 1478, 1488, 1493, 1496, 1506, 1520, 1525, 1530, 1539, 1608, 1654, 1667, 1740, 2158, 3013, 3039, 3045, 3048, 3052, 3063, 3115, 3116, 3121, 3128, 3135, 3153, 3164, 3165, 3177, 3211, 3242, 3460, 3504, 3585, 3867
Zero-point energy: 212.6 kcal/mol
Entropy at 298.15 K (vibrations below 60 cm^-1 counted as 60): 611.0 J/(mol K)
Rotational constants (GHz): 0.507, 0.287, 0.235

40
C#C[C@@H](N)C(C)(C)c1cc(C(C)=O)ccc1CCO
H 1.3958 -0.6977 3.1013
O 0.6869 4.8656 -0.6628
C 0.5106 1.2577 -0.7844
H 1.7526 -2.2927 0.7817
H 1.4088 -0.6412 -2.5227
H 2.5680 -1.6123 -0.6149
H -0.5851 -1.3474 4.2357
H -0.9362 -2.1080 0.7702
C 0.4996 0.1061 0.0133
C 0.6964 2.7115 1.1123
H 1.5993 -3.0872 -0.7772
C -2.9974 -0.4922 -1.0318
H 1.3291 2.9818 -3.0109
C 0.6748 1.5927 1.9188
H 0.7556 1.7184 2.9915
C 0.4451 -1.2659 -0.6762
C -0.7129 -0.6801 3.3786
C 1.6606 -2.1193 -0.2853
N -0.9531 -3.3178 -0.9019
H -2.6423 -0.7695 3.0679
C 0.5047 -0.7885 2.4752
H -0.4246 3.0223 -2.8877
H -0.3622 -0.6268 -2.6136
C 0.5984 2.5453 -0.2663
H -1.2477 -3.2506 -1.8678
H 0.5284 -2.1530 -2.6300
H -1.6713 -3.8503 -0.4291
H -3.8402 0.0857 -1.3201
C -2.0425 -1.1414 -0.6814
H 0.5134 -1.7914 2.0665
H 0.4438 1.1462 -1.8534
O -1.8496 -1.0631 2.6182
C 0.4871 3.5635 -2.6356
C 0.5559 0.2907 1.4108
H 0.7862 3.7067 1.5226
H 0.4780 4.5398 -3.1092
H -0.8239 0.3401 3.7511
C 0.5004 -1.1511 -2.2037
C -0.8899 -1.9784 -0.3071
C 0.5992 3.7522 -1.1428

C#C[C@@H](N)[C@@]1([P@@](C)CC#N)S[C@@](C)(S)[C@@H](Cl)[C@@]1(N)C#N, C12H16ClN4PS2:

Harmonic vibrations (cm^-1): 34, 47, 59, 84, 92, 93, 116, 125, 146, 154, 161, 183, 194, 198, 208, 219, 234, 240, 245, 272, 274, 278, 297, 303, 318, 324, 357, 362, 365, 368, 375, 395, 415, 435, 471, 486, 563, 579, 598, 654, 663, 672, 689, 728, 733, 739, 800, 808, 820, 857, 873, 893, 903, 917, 930, 955, 959, 980, 1020, 1054, 1074, 1110, 1136, 1150, 1180, 1192, 1201, 1222, 1235, 1291, 1325, 1328, 1341, 1344, 1410, 1412, 1451, 1468, 1478, 1495, 1500, 1656, 1667, 2156, 2271, 2290, 2705, 3034, 3040, 3049, 3056, 3106, 3117, 3120, 3124, 3134, 3158, 3451, 3493, 3494, 3580, 3584
Zero-point energy: 167.2 kcal/mol
Entropy at 298.15 K (vibrations below 60 cm^-1 counted as 60): 662.7 J/(mol K)
Rotational constants (GHz): 0.352, 0.223, 0.188

36
C#C[C@@H](N)[C@@]1([P@@](C)CC#N)S[C@@](C)(S)[C@@H](Cl)[C@@]1(N)C#N
P 1.6799 -0.2722 -0.0697
C 0.6168 3.5240 0.3047
C -0.1995 -0.1241 -0.2681
N -0.2682 -0.7908 2.1347
H -0.6730 -1.7105 2.0181
N -3.4352 0.0366 0.9785
N 4.6644 -0.7918 -2.1097
H 3.0832 -2.1987 0.0478
C 3.5520 -0.4854 -2.0266
H 0.6085 4.1328 1.2101
C -1.5657 -3.4087 0.4272
C 2.0052 -2.0642 0.1419
C -0.8014 0.1279 1.1488
H 0.7351 1.4546 1.6964
H -2.6962 -0.5537 -1.4196
H 2.0008 0.9033 -2.1868
C -0.5359 2.5233 0.3435
H -2.9293 2.5283 0.3281
H 0.5224 4.1800 -0.5583
H -1.8949 -4.2521 0.9836
H -2.2233 -1.6953 -2.4823
C -2.2819 0.0918 1.0589
H 1.5513 -0.7692 -2.5219
S -0.5650 1.4477 -1.1451
N -1.9046 -0.8927 -1.9537
C -0.8260 -1.3130 -1.0682
H -0.4924 -0.4553 3.0646
H 1.5121 -2.6998 -0.5932
H 1.7019 -2.3617 1.1416
H -0.0416 -1.6907 -1.7259
Cl -1.0292 2.0817 3.0569
H 1.5640 2.9905 0.2408
C 2.1494 -0.1275 -1.8718
C -1.2029 -2.4428 -0.1983
C -0.3341 1.5444 1.5168
S -2.0463 3.5333 0.3563

C#C[C@@H](N)[C@@]1([P@@](C)CC#N)S[C@](C)(S)[C@H](Cl)[C@]1(N)C#N, C12H16ClN4PS2:

Harmonic vibrations (cm^-1): 35, 47, 53, 78, 88, 116, 119, 132, 147, 154, 166, 184, 188, 191, 225, 238, 240, 250, 252, 261, 264, 280, 293, 303, 312, 320, 349, 358, 361, 368, 384, 424, 433, 440, 469, 477, 567, 591, 598, 652, 658, 670, 699, 709, 730, 738, 772, 810, 848, 879, 902, 905, 914, 934, 943, 953, 957, 978, 1024, 1036, 1069, 1105, 1113, 1147, 1186, 1194, 1210, 1230, 1235, 1286, 1317, 1328, 1330, 1356, 1377, 1414, 1446, 1468, 1483, 1490, 1502, 1634, 1649, 2177, 2273, 2288, 2709, 3015, 3034, 3042, 3072, 3114, 3118, 3125, 3135, 3145, 3173, 3458, 3472, 3513, 3557, 3607
Zero-point energy: 167.3 kcal/mol
Entropy at 298.15 K (vibrations below 60 cm^-1 counted as 60): 659.7 J/(mol K)
Rotational constants (GHz): 0.352, 0.219, 0.191

36
C#C[C@@H](N)[C@@]1([P@@](C)CC#N)S[C@](C)(S)[C@H](Cl)[C@]1(N)C#N
H -2.9659 -0.1322 0.9107
H -2.1142 1.9855 0.5560
Cl -1.0478 1.9434 -3.2912
H -0.1202 -1.8644 -2.9212
C 2.3401 1.5318 3.2230
S 1.2769 -0.5553 -0.6968
N -2.0833 1.5506 -0.3606
H -1.3773 -0.0719 -2.2300
H 2.5532 0.3132 1.5441
C -0.7474 -2.4326 0.5336
H -2.7860 -1.6252 1.5721
C 0.7609 0.0246 -2.3656
C 0.5944 -1.1503 -3.3274
H -0.5634 -1.3638 3.1537
H 2.0578 1.9765 1.2075
N -2.2973 -0.7841 1.2976
C 1.9244 1.1357 1.8835
C -0.7084 1.1972 -0.6715
P 0.1192 0.6455 1.9751
N 0.8251 3.3289 -0.4065
H -2.4105 2.2337 -1.0351
H 0.2379 -0.7885 -4.2933
C 0.1826 2.3728 -0.5177
N 2.6363 1.8148 4.3050
S 2.0638 1.0529 -3.1013
C -0.3812 -3.5606 0.7451
H 1.0716 -1.5750 2.4868
H -0.0303 -4.5455 0.9319
C -0.1993 0.0076 0.2087
H 1.5449 -1.6588 -3.4739
H -1.7609 -1.1603 -0.7213
H 2.1200 1.9860 -2.1441
C -0.6104 0.6896 -2.1166
C -1.3027 -1.1030 0.2707
H 0.8119 -0.5439 3.9086
C 0.3855 -0.8750 2.9606

C#C[C@@H](N)[C@]1([P@@](C)CC#N)S[C@](C)(S)[C@@H](Cl)[C@]1(N)C#N, C12H16ClN4PS2:

Harmonic vibrations (cm^-1): 23, 36, 69, 78, 82, 97, 114, 128, 143, 148, 172, 180, 201, 208, 212, 221, 238, 245, 259, 267, 271, 276, 282, 284, 310, 319, 342, 346, 359, 370, 383, 398, 406, 437, 471, 491, 565, 580, 606, 654, 672, 676, 692, 720, 741, 772, 785, 804, 821, 837, 859, 892, 900, 909, 936, 947, 956, 964, 1020, 1059, 1065, 1104, 1113, 1144, 1169, 1181, 1196, 1204, 1228, 1301, 1308, 1321, 1337, 1359, 1410, 1420, 1465, 1474, 1484, 1485, 1495, 1648, 1672, 2161, 2286, 2289, 2679, 3033, 3055, 3064, 3077, 3122, 3131, 3137, 3146, 3147, 3155, 3455, 3495, 3498, 3578, 3592
Zero-point energy: 167.1 kcal/mol
Entropy at 298.15 K (vibrations below 60 cm^-1 counted as 60): 663.3 J/(mol K)
Rotational constants (GHz): 0.399, 0.192, 0.190

36
C#C[C@@H](N)[C@]1([P@@](C)CC#N)S[C@](C)(S)[C@@H](Cl)[C@]1(N)C#N
H 1.4529 0.2418 2.0705
H -2.4415 1.7439 2.8819
H 4.0631 1.7058 1.4028
H -1.2608 2.0954 -2.3958
H -1.8693 0.9446 -3.5804
C -1.7719 -1.9770 -3.4803
N 1.8587 -0.2158 -1.9735
C -0.4956 1.0891 2.2826
C -0.7955 -1.6740 -2.4448
H -1.0560 -2.3098 1.6101
C 2.3743 1.1117 0.0100
N -2.5638 -2.1609 -4.3038
P -1.3962 -0.1689 -1.5234
C 1.3467 0.7127 -0.9669
C 0.1191 -0.8662 0.7912
Cl 0.3748 -1.2260 3.5101
N 2.1310 -2.4891 0.2885
H -2.4065 0.0554 2.3722
C 0.4325 -0.1212 2.1155
H 2.5473 0.2718 -2.5332
S 0.3545 2.4240 3.1968
H -0.1256 1.0288 -3.2739
C 1.2496 -1.7738 0.5075
H -0.7429 -2.5002 -1.7367
C 0.0092 0.2432 -0.3117
H 0.0898 1.9345 4.4170
C -1.8590 0.8264 2.9086
H 2.3472 -0.9831 -1.5277
C 3.2804 1.4267 0.7408
H -1.7457 0.5099 3.9442
C -1.1099 1.1001 -2.8139
S -0.6659 1.7166 0.5728
N -1.0697 -1.7011 0.8003
H 0.1830 -1.5025 -2.8852
H 1.0693 1.6228 -1.5007
H -1.9077 -1.1358 0.8288

C#C[C@@H](N)[C@@H]1C[C@@]2(NC(=O)[C@@H]3CCS3)CCO[C@@]2(F)CCN1C, C16H24FN3O2S:

Harmonic vibrations (cm^-1): 22, 32, 34, 53, 70, 90, 94, 109, 118, 128, 165, 173, 205, 211, 223, 227, 240, 245, 261, 282, 286, 308, 349, 364, 372, 398, 418, 451, 480, 495, 522, 538, 548, 551, 583, 591, 619, 628, 644, 649, 660, 668, 706, 744, 758, 787, 812, 830, 866, 868, 886, 903, 918, 930, 940, 970, 989, 996, 1000, 1006, 1018, 1051, 1055, 1063, 1077, 1089, 1094, 1113, 1126, 1134, 1156, 1161, 1176, 1188, 1213, 1222, 1226, 1241, 1248, 1251, 1262, 1267, 1281, 1289, 1290, 1293, 1319, 1327, 1352, 1363, 1367, 1382, 1389, 1398, 1406, 1413, 1416, 1461, 1476, 1487, 1490, 1493, 1503, 1506, 1510, 1522, 1532, 1546, 1658, 1714, 2177, 2952, 2991, 3049, 3054, 3059, 3060, 3067, 3073, 3075, 3079, 3084, 3098, 3106, 3117, 3123, 3128, 3132, 3138, 3150, 3151, 3464, 3508, 3567, 3596
Zero-point energy: 248.2 kcal/mol
Entropy at 298.15 K (vibrations below 60 cm^-1 counted as 60): 655.5 J/(mol K)
Rotational constants (GHz): 0.393, 0.158, 0.145

47
C#C[C@@H](N)[C@@H]1C[C@@]2(NC(=O)[C@@H]3CCS3)CCO[C@@]2(F)CCN1C
C 0.4254 0.8586 0.4272
H -0.9449 0.4051 -1.1034
H -0.0148 2.9973 0.3251
F 2.3426 0.7335 1.8566
C -0.3264 2.1277 0.8959
H -2.7784 -1.4426 -1.0473
C -2.9336 -0.8338 -0.1489
H -1.3975 1.9973 0.7523
H 1.7357 -1.3673 2.8050
H -0.7571 -1.2908 3.1098
C 1.0542 -1.2091 1.9683
S 4.2150 1.5561 -1.7861
C 1.3503 1.7908 -1.6569
C 3.8385 0.2221 -2.9907
H 0.8935 2.8518 2.5565
C 2.7565 1.0884 -3.6534
C -1.6102 -0.7433 0.6316
H 0.0465 -2.9368 -0.2275
H 3.4446 -0.6562 -2.4848
H 2.4727 1.0453 -0.1518
H 1.5139 -1.6672 1.0908
C -4.8780 -1.9674 1.2829
C -0.2898 -1.8670 2.3111
H -0.8205 -4.0123 0.8736
H 4.6832 -0.0542 -3.6135
H 1.8376 0.5765 -3.9334
C 2.5971 2.0776 -2.4782
H -5.6560 -2.4081 1.8549
N -1.2499 -2.0199 1.2343
H 3.1564 1.6023 -4.5238
H -0.8080 2.5839 2.9941
N 1.5253 1.1679 -0.4770
H 2.5573 3.1252 -2.7634
H -1.6896 -3.2121 -0.4256
C 0.0130 2.2348 2.3755
H -0.0835 -2.8630 2.7050
C -0.5156 -0.1354 -0.2634
C -0.9004 -3.0821 0.3124
H -4.3651 0.5319 -0.6598
C 1.0039 0.2909 1.7635
N -3.3697 0.5321 -0.4837
C -3.9775 -1.4773 0.6497
H -2.9190 0.8543 -1.3302
H 0.0869 -0.9367 -0.6944
O 0.2621 2.1141 -2.1174
H -1.8219 -0.0678 1.4632
O 0.2947 0.8848 2.7749